Computed bonds broken and formed (gas phase, 298.15 K, bond dissociation enthalpies in kJ/mol, ±2 kJ/mol)

C=CC(C=O)OC=CP(C)C + hydrogen fluoride (F) → CP(C)C=CF + C=CC(O)C=O
Broken: C-O in C=CC(C=O)OC=CP(C)C 424.0, F-H in hydrogen fluoride (F) 570.3
Formed: C-F in CP(C)C=CF 517.4, O-H in C=CC(O)C=O 453.9
ΔH = 994.3 - 971.3 = 23.0 kJ/mol

C=CC(CC)OC=CC#N + chloromethane (CCl) → C=CC(OC=CC#N)C(C)C + hydrogen chloride (Cl)
Broken: C-H in C=CC(CC)OC=CC#N 418.2, C-Cl in chloromethane (CCl) 349.7
Formed: C-C in C=CC(OC=CC#N)C(C)C 373.5, H-Cl in hydrogen chloride (Cl) 431.1
ΔH = 767.9 - 804.6 = -36.7 kJ/mol